# Reaction energies (computed, gas phase, 298.15 K, ±0.03 eV)

{"reaction": "CS(=O)CC=[N+]=[N-] + methane (C) = diazomethane (C=[N+]=[N-]) + CCS(C)=O", "type": "exchange of groups with methane", "heat_of_reaction_ev": 0.119, "delta_g_ev": 0.061}
{"reaction": "CS(=O)CC=[N+]=[N-] + methane (C) = CC=[N+]=[N-] + dimethyl sulfoxide (CS(C)=O)", "type": "exchange of groups with methane", "heat_of_reaction_ev": 0.163, "delta_g_ev": 0.047}
{"reaction": "CS(=O)CC=[N+]=[N-] + chlorine (ClCl) = [N-]=[N+]=CCS(=O)CCl + hydrogen chloride (Cl)", "type": "chlorination of a saturated carbon", "heat_of_reaction_ev": -1.107, "delta_g_ev": -1.077}
{"reaction": "CS(=O)CC=[N+]=[N-] + water (O) = CS(=O)CCO + nitrogen (N#N)", "type": "exchange of diazo nitrogen for water", "heat_of_reaction_ev": -2.575, "delta_g_ev": -2.514}
{"reaction": "C=CC(OC(=O)CC1CCC1)[N+](=O)[O-] + hydrogen chloride (Cl) = O=C(CC1CCC1)OC(CCCl)[N+](=O)[O-]", "type": "addition of hydrogen chloride to the C=C bond", "heat_of_reaction_ev": -0.721, "delta_g_ev": -0.252}
{"reaction": "C=CC(OC(=O)CC1CCC1)[N+](=O)[O-] + 1,3-butadiene (C=CC=C) = O=C(CC1CCC1)OC(C1CC=CCC1)[N+](=O)[O-]", "type": "Diels-Alder reaction with 1,3-butadiene", "heat_of_reaction_ev": -1.850, "delta_g_ev": -1.208}
{"reaction": "C=CC(OC(=O)CC1CCC1)[N+](=O)[O-] + methane (C) = C=CC(OC=O)[N+](=O)[O-] + ethylcyclobutane (CCC1CCC1)", "type": "exchange of groups with methane", "heat_of_reaction_ev": 0.503, "delta_g_ev": 0.388}
{"reaction": "C=CC(OC(=O)CC1CCC1)[N+](=O)[O-] + hydrogen ([H][H]) = CCC(OC(=O)CC1CCC1)[N+](=O)[O-]", "type": "hydrogenation of the C=C bond", "heat_of_reaction_ev": -1.440, "delta_g_ev": -1.077}